Relaxed molecules: calculated positions (Å); atoms in the order of the SMILES, hydrogens last

C=C[C@H](C=O)c1ccc(OC)cc1

| atom | x (Å) | y (Å) | z (Å) |
| --- | --- | --- | --- |
| C1 | 2.254 | -2.054 | 0.986 |
| C2 | 2.308 | -1.032 | 1.838 |
| C3 | 1.533 | 0.249 | 1.700 |
| C4 | 0.932 | 0.688 | 3.023 |
| O5 | 1.025 | 0.080 | 4.059 |
| C6 | 0.450 | 0.229 | 0.649 |
| C7 | 0.584 | 0.922 | -0.544 |
| C8 | -0.411 | 0.890 | -1.523 |
| C9 | -1.566 | 0.150 | -1.296 |
| O10 | -2.598 | 0.047 | -2.173 |
| C11 | -2.471 | 0.747 | -3.395 |
| C12 | -1.718 | -0.550 | -0.096 |
| C13 | -0.721 | -0.509 | 0.860 |
| H14 | 2.857 | -2.936 | 1.145 |
| H15 | 1.609 | -2.037 | 0.117 |
| H16 | 2.952 | -1.091 | 2.707 |
| H17 | 2.232 | 1.055 | 1.436 |
| H18 | 0.373 | 1.640 | 2.972 |
| H19 | 1.482 | 1.498 | -0.730 |
| H20 | -0.269 | 1.438 | -2.441 |
| H21 | -2.378 | 1.821 | -3.226 |
| H22 | -3.380 | 0.545 | -3.951 |
| H23 | -1.610 | 0.393 | -3.964 |
| H24 | -2.624 | -1.118 | 0.061 |
| H25 | -0.842 | -1.065 | 1.781 |

C=CC/C=C/OCc1ccc(N)cc1

| atom | x (Å) | y (Å) | z (Å) |
| --- | --- | --- | --- |
| C1 | 0.944 | 0.895 | 2.163 |
| C2 | 0.655 | 2.195 | 2.222 |
| C3 | 0.033 | 3.000 | 1.113 |
| C4 | -0.425 | 2.171 | -0.046 |
| C5 | 0.129 | 2.279 | -1.254 |
| O6 | -0.164 | 1.570 | -2.376 |
| C7 | -1.134 | 0.541 | -2.239 |
| C8 | -0.648 | -0.622 | -1.414 |
| C9 | 0.670 | -1.064 | -1.516 |
| C10 | 1.123 | -2.135 | -0.760 |
| C11 | 0.263 | -2.799 | 0.118 |
| N12 | 0.704 | -3.911 | 0.840 |
| C13 | -1.059 | -2.365 | 0.216 |
| C14 | -1.500 | -1.285 | -0.540 |
| H15 | 1.394 | 0.392 | 3.006 |
| H16 | 0.748 | 0.307 | 1.276 |
| H17 | 0.877 | 2.742 | 3.132 |
| H18 | 0.749 | 3.753 | 0.773 |
| H19 | -0.811 | 3.558 | 1.529 |
| H20 | -1.188 | 1.431 | 0.153 |
| H21 | 0.916 | 2.993 | -1.457 |
| H22 | -1.343 | 0.232 | -3.262 |
| H23 | -2.055 | 0.949 | -1.811 |
| H24 | 1.352 | -0.549 | -2.179 |
| H25 | 2.151 | -2.461 | -0.847 |
| H26 | 1.696 | -3.919 | 1.017 |
| H27 | 0.185 | -4.085 | 1.684 |
| H28 | -1.739 | -2.865 | 0.893 |
| H29 | -2.524 | -0.949 | -0.432 |

N#C[C@H](Br)CCO

| atom | x (Å) | y (Å) | z (Å) |
| --- | --- | --- | --- |
| N1 | 2.203 | 0.725 | 1.690 |
| C2 | 1.749 | 0.376 | 0.686 |
| C3 | 1.106 | -0.058 | -0.549 |
| Br4 | 2.180 | 0.545 | -2.060 |
| C5 | -0.317 | 0.472 | -0.667 |
| C6 | -1.188 | -0.033 | 0.465 |
| O7 | -1.175 | -1.453 | 0.398 |
| H8 | 1.118 | -1.141 | -0.595 |
| H9 | -0.303 | 1.562 | -0.666 |
| H10 | -0.722 | 0.135 | -1.620 |
| H11 | -2.200 | 0.357 | 0.341 |
| H12 | -0.798 | 0.315 | 1.425 |
| H13 | -1.651 | -1.802 | 1.153 |

C=CCC(=O)O[C@H](C)C[S@@](C)=O

| atom | x (Å) | y (Å) | z (Å) |
| --- | --- | --- | --- |
| C1 | -4.463 | -0.982 | -0.904 |
| C2 | -3.779 | -0.063 | -0.228 |
| C3 | -2.631 | 0.700 | -0.806 |
| C4 | -1.397 | 0.628 | 0.059 |
| O5 | -1.372 | 0.277 | 1.211 |
| O6 | -0.312 | 1.035 | -0.623 |
| C7 | 0.932 | 1.068 | 0.116 |
| C8 | 1.846 | 2.002 | -0.640 |
| C9 | 1.465 | -0.354 | 0.222 |
| S10 | 2.776 | -0.471 | 1.462 |
| C11 | 3.021 | -2.241 | 1.281 |
| O12 | 3.988 | 0.180 | 0.906 |
| H13 | -5.291 | -1.508 | -0.453 |
| H14 | -4.212 | -1.233 | -1.926 |
| H15 | -4.038 | 0.162 | 0.799 |
| H16 | -2.383 | 0.356 | -1.809 |
| H17 | -2.877 | 1.763 | -0.894 |
| H18 | 0.714 | 1.445 | 1.115 |
| H19 | 1.975 | 1.649 | -1.663 |
| H20 | 1.422 | 3.003 | -0.666 |
| H21 | 2.823 | 2.027 | -0.161 |
| H22 | 0.672 | -1.021 | 0.562 |
| H23 | 1.875 | -0.695 | -0.730 |
| H24 | 3.847 | -2.506 | 1.936 |
| H25 | 3.279 | -2.455 | 0.247 |
| H26 | 2.118 | -2.768 | 1.585 |